Computed positions (Å), relaxed molecules. Atoms in no particular order

O1: at (-0.508, 0.563, 2.713)
H2: at (1.663, -1.367, 2.084)
H3: at (0.086, -2.785, 0.084)
H4: at (3.165, -1.010, -0.679)
H5: at (-1.256, -0.690, -2.130)
H6: at (0.135, 0.373, -2.380)
N7: at (0.275, -0.308, 0.775)
N8: at (1.323, -1.124, 0.274)
C9: at (-0.434, 2.504, 0.122)
H10: at (-1.494, 1.023, -2.421)
H11: at (1.676, -2.929, -0.683)
H12: at (-1.163, 3.153, -0.366)
H13: at (2.704, 0.434, 0.238)
O14: at (1.187, -0.898, 2.801)
C15: at (2.339, -0.346, -0.426)
H16: at (0.544, 2.711, -0.315)
H17: at (-3.347, 0.870, -0.150)
H18: at (-2.836, -0.710, 0.439)
C19: at (0.275, -0.172, 2.155)
H20: at (1.966, 0.112, -1.345)
H21: at (-0.402, 2.758, 1.181)
C22: at (0.838, -2.259, -0.500)
C23: at (-2.626, 0.359, 0.492)
H24: at (-2.770, 0.687, 1.518)
Si25: at (-0.903, 0.719, -0.097)
C26: at (-0.849, 0.298, -1.919)
H27: at (0.409, -1.969, -1.462)

Bonds of each atom but hydrogen, with their lengths:
O1: C19 1.210
N7: N8 1.420, C19 1.387, Si25 1.790
N8: N7 1.420, C15 1.459, C22 1.457
C9: H12 1.091, H16 1.091, H21 1.090, Si25 1.859
O14: H2 0.980, C19 1.333
C15: H4 1.090, N8 1.459, H13 1.087, H20 1.092
C19: O1 1.210, N7 1.387, O14 1.333
C22: H3 1.088, N8 1.457, H11 1.088, H27 1.093
C23: H17 1.092, H18 1.091, H24 1.087, Si25 1.856
Si25: N7 1.790, C9 1.859, C23 1.856, C26 1.871
C26: H5 1.089, H6 1.089, H10 1.093, Si25 1.871

Double bond: O1=C19

SMILES: CN(C)N(C(=O)O)[Si](C)(C)C

Atoms in the order of the SMILES: C15, N8, C22, N7, C19, O1, O14, Si25, C9, C23, C26

C1: at (0.712, -0.147, -1.520)
H2: at (2.750, 0.129, -2.144)
H3: at (-1.077, -1.871, 0.653)
C4: at (-1.166, -0.868, 1.048)
C5: at (-2.405, 0.774, 2.305)
C6: at (-0.268, 1.339, 1.344)
H7: at (-1.472, 2.699, 2.487)
C8: at (-0.142, 0.054, 0.819)
H9: at (1.321, -1.356, 0.143)
O10: at (0.400, 1.196, -1.839)
H11: at (1.642, -0.277, -3.450)
C12: at (-2.287, -0.512, 1.788)
H13: at (-0.297, 1.486, -1.244)
C14: at (-1.392, 1.699, 2.084)
C15: at (1.898, -0.494, -2.414)
C16: at (2.268, -1.902, -2.295)
H17: at (1.892, 0.316, 0.201)
H18: at (0.524, 2.059, 1.181)
H19: at (-0.128, -0.801, -1.778)
H20: at (-3.068, -1.239, 1.963)
N21: at (2.533, -3.020, -2.174)
H22: at (-3.275, 1.051, 2.882)
C23: at (1.037, -0.318, -0.038)

Bonds of each atom but hydrogen, with their lengths:
C1: O10 1.415, C15 1.525, H19 1.095, C23 1.527
C4: H3 1.082, C8 1.397, C12 1.390
C5: C12 1.391, C14 1.389, H22 1.080
C6: C8 1.394, C14 1.393, H18 1.083
C8: C4 1.397, C6 1.394, C23 1.504
O10: C1 1.415, H13 0.961
C12: C4 1.390, C5 1.391, H20 1.081
C14: C5 1.389, C6 1.393, H7 1.081
C15: C1 1.525, H2 1.089, H11 1.089, C16 1.461
C16: C15 1.461, N21 1.155
N21: C16 1.155
C23: C1 1.527, C8 1.504, H9 1.091, H17 1.091

Triple bond: C16#N21
Aromatic bonds: C4:C8, C4:C12, C5:C12, C5:C14, C6:C8, C6:C14

SMILES: N#CC[C@H](O)Cc1ccccc1

Atoms in the order of the SMILES: N21, C16, C15, C1, O10, C23, C8, C6, C14, C5, C12, C4

H1: at (-2.660, -0.160, -1.904)
C2: at (2.845, -0.933, -1.337)
H3: at (2.131, -1.822, 2.343)
H4: at (-2.292, 2.449, 0.628)
H5: at (0.010, 1.367, 0.155)
C6: at (-2.176, 0.570, -1.250)
H7: at (-2.180, -0.707, 0.498)
H8: at (1.077, 0.268, -1.247)
O9: at (-2.711, 2.728, -0.200)
C10: at (1.481, -0.717, 0.635)
H11: at (-0.858, -0.992, -0.610)
C12: at (-3.239, 1.558, -0.789)
H13: at (-1.740, 0.618, 2.345)
H14: at (-3.817, 1.886, -1.652)
C15: at (3.704, -1.792, -0.670)
N16: at (-1.255, 1.293, 1.769)
C17: at (-1.454, -0.205, -0.149)
O18: at (0.436, -0.244, 1.372)
C19: at (1.730, -0.390, -0.697)
H20: at (4.107, -2.779, 1.197)
C21: at (2.344, -1.582, 1.311)
H22: at (4.563, -2.209, -1.178)
H23: at (-3.933, 1.054, -0.105)
H24: at (-0.618, 1.804, 2.368)
C25: at (3.447, -2.112, 0.661)
H26: at (-1.449, 1.109, -1.862)
C27: at (-0.523, 0.614, 0.736)
H28: at (3.030, -0.675, -2.371)

Bonds of each atom but hydrogen, with their lengths:
C2: C15 1.386, C19 1.396, H28 1.082
C6: H1 1.093, C12 1.523, C17 1.528, H26 1.093
O9: H4 0.969, C12 1.412
C10: O18 1.363, C19 1.394, C21 1.396
C12: C6 1.523, O9 1.412, H14 1.089, H23 1.097
C15: C2 1.386, H22 1.082, C25 1.393
N16: H13 1.011, H24 1.013, C27 1.437
C17: C6 1.528, H7 1.094, H11 1.090, C27 1.523
O18: C10 1.363, C27 1.435
C19: C2 1.396, H8 1.078, C10 1.394
C21: H3 1.081, C10 1.396, C25 1.386
C25: C15 1.393, H20 1.081, C21 1.386
C27: H5 1.090, N16 1.437, C17 1.523, O18 1.435

Aromatic bonds: C2:C15, C2:C19, C10:C19, C10:C21, C15:C25, C21:C25

SMILES: N[C@H](CCCO)Oc1ccccc1

Atoms in the order of the SMILES: N16, C27, C17, C6, C12, O9, O18, C10, C19, C2, C15, C25, C21

F1: at (-4.809, 1.351, -1.303)
C2: at (-4.531, 0.739, -0.147)
C3: at (-2.431, -0.066, -1.238)
H4: at (1.770, 0.592, -0.915)
H5: at (4.249, 1.284, -0.960)
H6: at (-0.669, -0.347, 2.182)
H7: at (4.244, 1.456, 0.792)
C8: at (-2.468, 0.195, 1.157)
H9: at (3.573, -1.123, -0.717)
H10: at (1.126, -1.622, 1.082)
C11: at (-1.124, -0.530, -1.161)
H12: at (3.554, -0.945, 1.023)
C13: at (-3.101, 0.296, -0.076)
F14: at (-4.843, 1.589, 0.839)
C15: at (1.946, 0.060, 0.024)
H16: at (-0.603, -0.812, -2.067)
H17: at (-2.926, 0.016, -2.196)
F18: at (-5.377, -0.297, -0.045)
C19: at (4.383, 0.744, -0.022)
H20: at (-2.993, 0.479, 2.058)
H21: at (5.412, 0.389, 0.016)
C22: at (-1.161, -0.269, 1.222)
C23: at (3.393, -0.405, 0.087)
C24: at (0.956, -1.099, 0.138)
C25: at (-0.473, -0.639, 0.067)
H26: at (1.149, -1.816, -0.663)
H27: at (1.753, 0.778, 0.826)

Bonds of each atom but hydrogen, with their lengths:
F1: C2 1.337
C2: F1 1.337, C13 1.499, F14 1.339, F18 1.341
C3: C11 1.389, C13 1.389, H17 1.081
C8: C13 1.390, H20 1.081, C22 1.388
C11: C3 1.389, H16 1.082, C25 1.394
C13: C2 1.499, C3 1.389, C8 1.390
F14: C2 1.339
C15: H4 1.093, C23 1.521, C24 1.529, H27 1.094
F18: C2 1.341
C19: H5 1.091, H7 1.090, H21 1.089, C23 1.521
C22: H6 1.082, C8 1.388, C25 1.394
C23: H9 1.093, H12 1.093, C15 1.521, C19 1.521
C24: H10 1.093, C15 1.529, C25 1.503, H26 1.092
C25: C11 1.394, C22 1.394, C24 1.503

Aromatic bonds: C3:C11, C3:C13, C8:C13, C8:C22, C11:C25, C22:C25

SMILES: CCCCc1ccc(C(F)(F)F)cc1

Atoms in the order of the SMILES: C19, C23, C15, C24, C25, C22, C8, C13, C2, F1, F18, F14, C3, C11

O1: at (1.194, 0.913, -0.929)
H2: at (2.083, 1.875, 0.497)
H3: at (0.838, -0.827, -2.796)
H4: at (-2.082, -0.503, 0.898)
H5: at (-0.890, -1.195, -3.059)
S6: at (1.953, 1.934, 1.832)
C7: at (-1.149, -0.805, 1.372)
H8: at (-0.324, 0.497, -2.971)
C9: at (0.638, 0.811, 1.934)
C10: at (0.324, 0.217, -0.442)
O11: at (-0.459, -0.571, -1.195)
H12: at (0.320, 0.676, 2.960)
H13: at (-1.291, -0.790, 2.451)
C14: at (-0.184, -0.515, -2.599)
H15: at (-0.949, -1.829, 1.062)
C16: at (-0.022, 0.112, 0.986)

Bonds of each atom but hydrogen, with their lengths:
O1: C10 1.216
S6: H2 1.343, C9 1.732
C7: H4 1.089, H13 1.088, H15 1.088, C16 1.503
C9: S6 1.732, H12 1.083, C16 1.350
C10: O1 1.216, O11 1.342, C16 1.473
O11: C10 1.342, C14 1.432
C14: H3 1.087, H5 1.083, H8 1.087, O11 1.432
C16: C7 1.503, C9 1.350, C10 1.473

Double bonds: O1=C10, C9=C16

SMILES: COC(=O)/C(C)=C\S

Atoms in the order of the SMILES: C14, O11, C10, O1, C16, C7, C9, S6

H1: at (-1.275, 0.409, 3.829)
H2: at (-2.158, -3.900, -0.228)
C3: at (-0.682, -0.824, -0.175)
C4: at (2.406, -0.124, 0.065)
C5: at (-1.601, -1.325, -2.362)
H6: at (-0.567, 0.483, -1.876)
C7: at (2.532, 2.448, -0.954)
H8: at (-0.402, 1.914, 1.908)
H9: at (-1.789, -1.064, -3.393)
H10: at (2.355, -1.132, 0.458)
H11: at (0.505, 2.651, -0.301)
H12: at (0.323, -0.459, 1.643)
H13: at (-1.369, 1.763, 0.445)
C14: at (3.645, 1.622, -1.037)
H15: at (4.556, 1.980, -1.496)
C16: at (-0.925, -0.468, -1.503)
H17: at (-2.695, -0.052, 1.454)
C18: at (0.018, 0.129, 0.776)
H19: at (2.574, 3.453, -1.349)
C20: at (-0.951, 1.201, 1.284)
C21: at (1.278, 0.697, 0.155)
C22: at (-2.107, 0.618, 2.079)
H23: at (4.438, -0.321, -0.577)
H24: at (-0.962, -2.341, 1.310)
C25: at (1.358, 1.989, -0.360)
O26: at (-1.675, -0.173, 3.179)
C27: at (-1.132, -2.062, 0.278)
C28: at (3.578, 0.331, -0.522)
C29: at (-2.029, -2.547, -1.875)
C30: at (-1.806, -2.937, -0.569)
F31: at (-2.678, -3.384, -2.704)
H32: at (-2.766, 1.421, 2.418)

Bonds of each atom but hydrogen, with their lengths:
C3: C16 1.396, C18 1.517, C27 1.393
C4: H10 1.083, C21 1.398, C28 1.388
C5: H9 1.080, C16 1.389, C29 1.383
C7: C14 1.389, H19 1.081, C25 1.393
C14: C7 1.389, H15 1.081, C28 1.392
C16: C3 1.396, C5 1.389, H6 1.082
C18: C3 1.517, H12 1.091, C20 1.532, C21 1.515
C20: H8 1.095, H13 1.093, C18 1.532, C22 1.519
C21: C4 1.398, C18 1.515, C25 1.393
C22: H17 1.089, C20 1.519, O26 1.422, H32 1.093
C25: C7 1.393, H11 1.081, C21 1.393
O26: H1 0.960, C22 1.422
C27: C3 1.393, H24 1.082, C30 1.392
C28: C4 1.388, C14 1.392, H23 1.081
C29: C5 1.383, C30 1.381, F31 1.345
C30: H2 1.081, C27 1.392, C29 1.381
F31: C29 1.345

Aromatic bonds: C3:C16, C3:C27, C4:C21, C4:C28, C5:C16, C5:C29, C7:C14, C7:C25, C14:C28, C21:C25, C27:C30, C29:C30

SMILES: OCC[C@H](c1ccccc1)c1ccc(F)cc1

Atoms in the order of the SMILES: O26, C22, C20, C18, C21, C4, C28, C14, C7, C25, C3, C27, C30, C29, F31, C5, C16